**Isomers, computed (gas phase, 298.15 K)**

**C12H22BN3O3S (±1.3 kJ/mol)**

| isomer | enthalpy above the lowest of these (kJ/mol) |
| --- | --- |
| CCOC[C@H]1CCCC[C@]1(SCc1c[nH]nn1)B(O)O | 0 |
| CCOC[C@H]1CCCC[C@@]1(SCc1c[nH]nn1)B(O)O | 11 |

**C3H6FNS (±0.7 kJ/mol)**

| isomer | enthalpy above the lowest of these (kJ/mol) |
| --- | --- |
| FC/C=N/CS | 0 |
| FC/C=N\CS | 12 |

**C16H23N7O (±1.4 kJ/mol)**

| isomer | enthalpy above the lowest of these (kJ/mol) |
| --- | --- |
| CC(C)[C@H]1CC[C@H](/N=N/c2cnncn2)[C@@H](CCc2cnno2)C1 | 0 |
| CC(C)[C@H]1CC[C@@H](/N=N/c2cnncn2)[C@H](CCc2cnno2)C1 | 3 |
| CC(C)[C@H]1CC[C@H](/N=N/c2cnncn2)[C@H](CCc2cnno2)C1 | 6 |

**C10H18 (±0.8 kJ/mol)**

| isomer | enthalpy above the lowest of these (kJ/mol) |
| --- | --- |
| CC[C@H]1C[C@@H]2CCCC[C@H]12 | 0 |
| CC[C@H]1C[C@H]2CCCC[C@@H]12 | 5 |
| CC[C@H]1C[C@H]2CCCC[C@H]12 | 20 |
| CC[C@H]1C[C@@H]2CCCC[C@@H]12 | 27 |

**C7H15NO2 (±1.9 kJ/mol)**

| isomer | enthalpy above the lowest of these (kJ/mol) |
| --- | --- |
| CC(=O)NCC[C@H](C)CO | 0 |
| CCCOC(=O)[C@H](N)CC | 6 |
| C[C@H](CCC(=O)O)N(C)C | 18 |
| OC[C@H]1CCC[C@@H](CO)N1 | 58 |
| C=CCCOCOCCN | 186 |
| CN(C)C[C@H](CO)[C@H]1CO1 | 218 |

**C15H20N2O4S2 (±1.4 kJ/mol)**

| isomer | enthalpy above the lowest of these (kJ/mol) |
| --- | --- |
| O=C(N[C@H]1CCCO1)c1cccc(NS(=O)(=O)[C@@H]2CCSC2)c1 | 0 |
| O=C(N[C@H]1CCCO1)c1cccc(NS(=O)(=O)[C@H]2CCSC2)c1 | 3 |